# Computed bonds broken and formed (gas phase, 298.15 K, bond dissociation enthalpies in kJ/mol, ±2 kJ/mol)

C=CSC(C=C)CF + bromine, BrBr → C=CSC(Br)C=C + FCBr: ΔH -6.5 kJ/mol
  broken: C-C in C=CSC(C=C)CF 304.7, Br-Br in bromine, BrBr 192.5
  formed: C-Br in C=CSC(Br)C=C 211.8, C-Br in FCBr 291.9

Fc1ccc2cc(S)oc2c1 + hydrogen chloride, Cl → Fc1ccc2cc(Cl)oc2c1 + hydrogen sulfide, S: ΔH 23.6 kJ/mol
  broken: C-S in Fc1ccc2cc(S)oc2c1 397.0, Cl-H in hydrogen chloride, Cl 431.1
  formed: C-Cl in Fc1ccc2cc(Cl)oc2c1 424.0, S-H in hydrogen sulfide, S 380.5